Conformers of O=C(C[C@@H]1CCN[C@H]2CCC[C@@H]12)c1ccc2[nH]cnc2c1, computed (isolated molecules, atoms numbered as in the SMILES, hydrogens last, from a machine-learned potential, ±0.1 kcal/mol)

conformer: shape | energy above the lowest (kcal/mol)
1: O1-C2-C3-C4 -7°; C2-C3-C4-C5 -74°; O1-C2-C13-C14 -178°; C3 on C4 equatorial; C9 on C8 axial; C11 on C12 equatorial | 0.00
2: O1-C2-C3-C4 9°; C2-C3-C4-C5 -165°; O1-C2-C13-C14 175°; C3 on C4 axial; C9 on C8 equatorial; C11 on C12 axial | 0.52
3: O1-C2-C3-C4 103°; C2-C3-C4-C5 -62°; O1-C2-C13-C14 174°; C3 on C4 axial; C9 on C8 equatorial; C11 on C12 axial | 0.93
4: O1-C2-C3-C4 81°; C2-C3-C4-C5 62°; O1-C2-C13-C14 -3°; C3 on C4 equatorial; C9 on C8 axial; C11 on C12 equatorial | 1.07
5: O1-C2-C3-C4 -8°; C2-C3-C4-C5 -73°; O1-C2-C13-C14 3° | 1.13